Bonds broken and formed (calculated, gas phase, 298.15 K, bond dissociation enthalpies in kJ/mol, machine-learned potential, ±2 kJ/mol)

CC(=O)NCC=CCl + ammonia (N) → NCl + C=CCNC(C)=O: ΔH 127 kJ/mol
  broken: Cl-C in CC(=O)NCC=CCl 399, N-H in ammonia (N) 449
  formed: Cl-N in NCl 256, C-H in C=CCNC(C)=O 465

CC(=O)NCC=CP(C)(C)=O + hydrogen peroxide (OO) → CP(C)(=O)C=CCO + CC(=O)NO: ΔH -80 kJ/mol
  broken: C-N in CC(=O)NCC=CP(C)(C)=O 346, O-O in hydrogen peroxide (OO) 210
  formed: C-O in CP(C)(=O)C=CCO 342, N-O in CC(=O)NO 294